Geometry and vibrations (computed, gas phase, Å, at the energy minimum)

**C[C@@H](c1nnn[nH]1)[C@@H]([N+](=O)[O-])[C@](Br)(Oc1nsc(F)n1)[C@@H](C)C=O, C10H11BrFN7O4S**

Frequencies (harmonic, cm-1): 33, 43, 48, 55, 66, 72, 82, 93, 120, 128, 141, 147, 167, 178, 200, 210, 215, 226, 235, 249, 272, 287, 303, 321, 324, 341, 377, 411, 435, 484, 526, 556, 596, 606, 616, 660, 671, 688, 700, 746, 758, 777, 785, 800, 818, 855, 866, 892, 929, 937, 958, 1008, 1012, 1024, 1058, 1083, 1097, 1101, 1105, 1115, 1124, 1156, 1185, 1208, 1254, 1269, 1276, 1311, 1316, 1326, 1347, 1366, 1388, 1392, 1414, 1416, 1431, 1432, 1480, 1498, 1506, 1512, 1513, 1516, 1590, 1594, 1615, 1778, 2994, 3053, 3058, 3070, 3100, 3142, 3144, 3148, 3154, 3155, 3522
Zero-point energy: 150.6 kcal/mol
Entropy at 298.15 K (vibrations below 60 cm^-1 counted as 60): 668.8 J/(mol K)
Rotational constants (GHz): 0.241, 0.197, 0.141

35
C10H11BrFN7O4S
C -2.5264 0.3586 2.2637
C -1.2862 0.6351 1.4121
C -0.1721 1.0954 2.2925
N 0.1121 0.6230 3.4859
N 1.1934 1.3235 3.9154
N 1.5567 2.1949 3.0355
N 0.6959 2.0776 2.0132
C -0.9052 -0.6180 0.5955
N -2.1351 -0.9330 -0.2272
O -2.4719 -0.0988 -1.0558
O -2.7264 -1.9688 0.0166
C 0.3182 -0.4816 -0.3390
Br 1.9191 -0.7481 0.7923
O 0.2977 0.8637 -0.7937
C 1.4101 1.4486 -1.2667
N 1.7120 2.6250 -0.7826
S 3.0583 3.1595 -1.5814
C 3.1061 1.7232 -2.5098
F 4.0227 1.5082 -3.4118
N 2.1599 0.8817 -2.2539
C 0.4044 -1.5042 -1.4822
C 0.2620 -2.9526 -1.0351
C -0.5180 -1.1744 -2.6555
O -1.0963 -2.0287 -3.2754
H -2.3330 -0.4436 2.9723
H -2.7798 1.2519 2.8296
H -3.3806 0.0939 1.6439
H -1.5044 1.4213 0.6911
H 0.8558 2.5869 1.1521
H -0.7693 -1.4821 1.2390
H 1.4012 -1.3604 -1.9081
H 1.0114 -3.1990 -0.2872
H -0.7265 -3.1652 -0.6357
H 0.4045 -3.5966 -1.8983
H -0.5703 -0.1169 -2.9513

**C[C@@H](c1nnn[nH]1)[C@H]([N+](=O)[O-])[C@@](Br)(Oc1nsc(F)n1)[C@@H](C)C=O, C10H11BrFN7O4S**

Frequencies (harmonic, cm-1): 22, 34, 40, 55, 56, 72, 86, 99, 111, 125, 133, 139, 163, 167, 198, 202, 207, 220, 233, 243, 246, 274, 297, 303, 353, 365, 398, 414, 416, 457, 516, 583, 594, 607, 624, 641, 645, 682, 703, 739, 743, 758, 781, 798, 831, 863, 881, 903, 922, 941, 965, 1005, 1009, 1019, 1049, 1074, 1078, 1099, 1114, 1118, 1124, 1156, 1168, 1213, 1267, 1276, 1311, 1314, 1322, 1348, 1352, 1366, 1379, 1389, 1403, 1418, 1423, 1437, 1477, 1502, 1504, 1514, 1516, 1518, 1584, 1591, 1614, 1783, 2936, 3047, 3051, 3062, 3096, 3127, 3137, 3141, 3153, 3165, 3661
Zero-point energy: 150.5 kcal/mol
Entropy at 298.15 K (vibrations below 60 cm^-1 counted as 60): 673.0 J/(mol K)
Rotational constants (GHz): 0.247, 0.195, 0.148

35
C10H11BrFN7O4S
C -1.1451 -2.1880 2.4259
C -0.9320 -0.8204 1.7680
C 0.1696 -0.0698 2.4445
N -0.0394 0.9610 3.2354
N 1.1755 1.2901 3.7511
N 2.0917 0.5018 3.3067
N 1.4736 -0.3704 2.4955
C -0.8995 -0.9681 0.2393
N 0.0344 -2.0867 -0.1660
O -0.4155 -2.9307 -0.9212
O 1.1754 -2.0893 0.2767
C -0.5798 0.2876 -0.5934
Br -1.9544 1.6073 -0.0956
O 0.6867 0.7192 -0.1556
C 1.1090 1.9814 -0.3605
N 1.8352 2.5202 0.5776
S 2.2778 4.0189 0.0484
C 1.4264 3.7933 -1.4164
F 1.3774 4.7029 -2.3547
N 0.8409 2.6458 -1.5250
C -0.6315 0.1224 -2.1236
C 0.6285 -0.4946 -2.7448
C -1.8662 -0.5725 -2.6555
O -2.8085 -0.9662 -2.0159
H -0.2669 -2.8245 2.3259
H -1.9971 -2.6983 1.9778
H -1.3435 -2.0504 3.4859
H -1.8171 -0.2157 1.9621
H 1.9859 -1.0353 1.9426
H -1.8722 -1.3189 -0.0899
H -0.6938 1.1375 -2.5251
H 0.7981 -1.5255 -2.4478
H 1.5032 0.0961 -2.4893
H 0.5216 -0.4761 -3.8289
H -1.8485 -0.6839 -3.7544

**C[C@@H](c1nnn[nH]1)[C@H]([N+](=O)[O-])[C@](Br)(Oc1nsc(F)n1)[C@@H](C)C=O, C10H11BrFN7O4S**

Frequencies (harmonic, cm-1): 15, 34, 41, 45, 63, 70, 74, 95, 104, 120, 133, 152, 162, 177, 195, 204, 214, 231, 243, 246, 256, 279, 286, 294, 324, 362, 378, 411, 433, 475, 527, 546, 578, 592, 610, 639, 648, 657, 701, 736, 738, 760, 769, 787, 836, 875, 888, 909, 930, 964, 989, 1007, 1009, 1030, 1052, 1076, 1082, 1100, 1107, 1128, 1141, 1160, 1173, 1190, 1265, 1278, 1295, 1303, 1332, 1340, 1350, 1369, 1376, 1386, 1399, 1416, 1423, 1428, 1479, 1496, 1503, 1505, 1514, 1530, 1586, 1601, 1614, 1770, 2960, 3050, 3053, 3058, 3090, 3131, 3131, 3141, 3159, 3161, 3637
Zero-point energy: 150.4 kcal/mol
Entropy at 298.15 K (vibrations below 60 cm^-1 counted as 60): 674.6 J/(mol K)
Rotational constants (GHz): 0.238, 0.190, 0.148

35
C10H11BrFN7O4S
C 0.5005 3.1020 -1.2593
C 0.7368 1.6546 -0.8212
C 1.1951 1.5646 0.5967
N 2.3802 1.1140 0.9504
N 2.4250 1.2044 2.3073
N 1.3235 1.6877 2.7697
N 0.5455 1.9380 1.7054
C -0.4503 0.7578 -1.2172
N -1.7551 1.4335 -0.8712
O -1.9135 1.8365 0.2753
O -2.5611 1.5675 -1.7723
C -0.4252 -0.6837 -0.6572
Br -1.9479 -1.6331 -1.4568
O -0.5376 -0.5459 0.7389
C -1.2121 -1.3375 1.5858
N -1.3743 -2.6218 1.4346
S -2.2302 -3.1611 2.7467
C -2.2694 -1.5797 3.4074
F -2.8524 -1.3163 4.5460
N -1.6910 -0.6820 2.6877
C 0.8812 -1.3997 -1.0401
C 1.0595 -2.7690 -0.4041
C 0.9982 -1.5037 -2.5547
O 1.2544 -0.5641 -3.2678
H -0.2870 3.5770 -0.6766
H 1.4160 3.6732 -1.1252
H 0.2236 3.1369 -2.3123
H 1.5705 1.2679 -1.4072
H -0.4273 2.1776 1.8100
H -0.4700 0.6977 -2.3001
H 1.6892 -0.7477 -0.6982
H 1.9875 -3.2052 -0.7733
H 1.1309 -2.6927 0.6764
H 0.2351 -3.4361 -0.6466
H 0.8516 -2.5115 -2.9771

**CS[C@@H]1CCc2ncncc2[C@@H](CCc2cnccc2N)CN1, C17H23N5S**

Frequencies (harmonic, cm-1): 16, 28, 42, 55, 63, 90, 97, 116, 135, 159, 168, 186, 203, 245, 257, 268, 291, 308, 324, 338, 348, 366, 395, 413, 419, 450, 475, 479, 505, 508, 530, 546, 562, 590, 610, 622, 632, 653, 733, 740, 761, 770, 782, 816, 834, 848, 864, 874, 882, 919, 948, 949, 960, 968, 978, 991, 994, 1007, 1010, 1032, 1055, 1067, 1075, 1097, 1105, 1113, 1139, 1165, 1174, 1185, 1193, 1210, 1215, 1224, 1242, 1252, 1260, 1281, 1290, 1299, 1321, 1326, 1331, 1350, 1356, 1357, 1363, 1375, 1382, 1389, 1396, 1408, 1438, 1454, 1468, 1475, 1477, 1485, 1488, 1490, 1498, 1501, 1505, 1536, 1594, 1622, 1626, 1642, 1670, 2939, 2999, 3021, 3036, 3040, 3045, 3057, 3064, 3074, 3084, 3092, 3100, 3124, 3141, 3143, 3146, 3168, 3170, 3185, 3188, 3573, 3591, 3699
Zero-point energy: 244.2 kcal/mol
Entropy at 298.15 K (vibrations below 60 cm^-1 counted as 60): 629.9 J/(mol K)
Rotational constants (GHz): 0.368, 0.151, 0.137

46
C17H23N5S
C 1.4157 -4.9035 1.1771
S 0.1424 -4.8079 -0.0938
C -0.2300 -3.0398 0.0087
C -1.5558 -2.7994 -0.7105
C -1.9062 -1.3083 -0.7976
C -1.8868 -0.6971 0.5704
N -3.0073 -0.8520 1.2875
C -2.9887 -0.4240 2.5464
N -1.9624 0.1311 3.1856
C -0.8576 0.2901 2.4536
C -0.7458 -0.0911 1.1197
C 0.5386 0.0932 0.3394
C 1.3846 1.2714 0.8292
C 0.6690 2.6281 0.7472
C 0.2167 2.9697 -0.6446
C -1.1084 2.7838 -1.0275
N -1.6072 3.0197 -2.2429
C -0.7406 3.4830 -3.1479
C 0.5982 3.7214 -2.8882
C 1.1035 3.4604 -1.6135
N 2.4227 3.7480 -1.3050
C 1.3889 -1.1881 0.3230
N 0.8470 -2.2231 -0.5437
H 1.0000 -4.6729 2.1558
H 1.7901 -5.9241 1.1800
H 2.2416 -4.2290 0.9572
H -0.3508 -2.8065 1.0731
H -2.3473 -3.3287 -0.1784
H -1.4926 -3.2079 -1.7209
H -2.9090 -1.2003 -1.2058
H -1.2022 -0.8131 -1.4616
H -3.9032 -0.5471 3.1116
H -0.0220 0.7486 2.9682
H 0.2780 0.2975 -0.7001
H 1.7358 1.1030 1.8502
H 2.2817 1.2938 0.2040
H 1.3330 3.4088 1.1267
H -0.2017 2.6229 1.4032
H -1.8149 2.4164 -0.2899
H -1.1396 3.6761 -4.1355
H 1.2435 4.1088 -3.6658
H 3.0422 3.8307 -2.0918
H 2.8265 3.2368 -0.5411
H 2.3740 -0.9288 -0.0687
H 1.5268 -1.5352 1.3591
H 1.5795 -2.8155 -0.9023

**CS[C@@H]1CCc2ncncc2[C@H](CCc2cnccc2N)CN1, C17H23N5S**

Frequencies (harmonic, cm-1): 18, 33, 41, 46, 73, 82, 91, 98, 129, 152, 167, 186, 193, 232, 235, 266, 293, 308, 320, 332, 365, 375, 385, 418, 427, 450, 468, 485, 486, 533, 542, 578, 580, 593, 606, 625, 666, 691, 719, 746, 763, 764, 770, 814, 819, 831, 834, 863, 886, 915, 936, 948, 952, 971, 973, 976, 990, 1002, 1007, 1016, 1041, 1051, 1080, 1093, 1102, 1108, 1125, 1169, 1180, 1201, 1213, 1220, 1231, 1242, 1253, 1261, 1266, 1281, 1287, 1295, 1310, 1325, 1333, 1342, 1352, 1362, 1370, 1377, 1390, 1394, 1410, 1414, 1438, 1457, 1475, 1478, 1489, 1489, 1490, 1494, 1507, 1509, 1530, 1536, 1597, 1618, 1624, 1643, 1672, 3012, 3024, 3028, 3034, 3036, 3045, 3062, 3065, 3080, 3087, 3096, 3102, 3119, 3138, 3141, 3142, 3145, 3168, 3187, 3188, 3583, 3584, 3693
Zero-point energy: 244.4 kcal/mol
Entropy at 298.15 K (vibrations below 60 cm^-1 counted as 60): 633.6 J/(mol K)
Rotational constants (GHz): 0.330, 0.159, 0.121

46
C17H23N5S
C -2.3323 -2.0902 3.9868
S -2.4943 -0.4053 3.3784
C -0.7371 0.1332 3.5430
C -0.6734 1.5776 3.0550
C -0.6590 1.7681 1.5293
C 0.7426 1.7819 0.9816
N 1.2801 3.0124 0.9256
C 2.5244 3.1307 0.4809
N 3.3254 2.1430 0.0837
C 2.7881 0.9277 0.1655
C 1.4897 0.6604 0.6001
C 1.0530 -0.7870 0.5637
C 0.6484 -1.1904 -0.8634
C -0.5610 -0.4322 -1.4276
C -0.6623 -0.5852 -2.9167
C -1.5260 -1.5097 -3.4908
N -1.6589 -1.7415 -4.7987
C -0.8852 -1.0032 -5.5998
C 0.0099 -0.0467 -5.1514
C 0.1384 0.1793 -3.7796
N 0.9750 1.1671 -3.2974
C -0.0112 -1.2123 1.5739
N 0.2469 -0.7328 2.9294
H -3.3322 -2.5144 4.0265
H -1.7229 -2.6954 3.3181
H -1.9066 -2.1007 4.9893
H -0.5247 0.1280 4.6125
H 0.2223 2.0412 3.4715
H -1.5310 2.1072 3.4716
H -1.2895 1.0292 1.0404
H -1.0722 2.7486 1.3026
H 2.9293 4.1331 0.4374
H 3.4287 0.1024 -0.1304
H 1.9531 -1.3600 0.8081
H 0.4379 -2.2625 -0.8936
H 1.5065 -1.0344 -1.5227
H -0.4864 0.6297 -1.1771
H -1.4801 -0.7960 -0.9664
H -2.1585 -2.1030 -2.8382
H -0.9873 -1.1864 -6.6620
H 0.5994 0.5213 -5.8590
H 1.2883 1.0906 -2.3453
H 1.6891 1.4886 -3.9264
H -0.0283 -2.3055 1.5667
H -1.0069 -0.9039 1.2593
H 0.4505 -1.5027 3.5458

**C1CC([C@@H]2CN=NN2)C1, C6H11N3**

Frequencies (harmonic, cm-1): 72, 102, 153, 160, 325, 358, 423, 552, 610, 656, 768, 789, 830, 877, 904, 934, 940, 961, 970, 990, 1003, 1015, 1053, 1097, 1122, 1152, 1205, 1228, 1254, 1261, 1266, 1274, 1279, 1296, 1311, 1327, 1386, 1432, 1483, 1486, 1491, 1518, 1569, 3044, 3049, 3054, 3061, 3073, 3082, 3115, 3119, 3130, 3136, 3576
Zero-point energy: 109.1 kcal/mol
Entropy at 298.15 K (vibrations below 60 cm^-1 counted as 60): 371.6 J/(mol K)
Rotational constants (GHz): 4.058, 1.070, 0.945

20
C6H11N3
C -2.2578 0.8941 -0.0099
C -0.9843 1.1902 -0.8323
C -0.1987 0.2957 0.1559
C 0.8871 -0.6071 -0.3865
C 1.5768 -1.4315 0.6935
N 2.7491 -0.6040 1.0714
N 2.9552 0.2493 0.1900
N 2.0571 0.1358 -0.8647
C -1.5429 -0.3474 0.5670
H -3.1867 0.7385 -0.5523
H -2.4152 1.6498 0.7574
H -1.0350 0.7227 -1.8171
H -0.6774 2.2279 -0.9440
H 0.2024 0.8966 0.9761
H 0.4945 -1.2301 -1.1898
H 0.9625 -1.6189 1.5707
H 1.9575 -2.3812 0.3154
H 1.8963 1.0423 -1.2794
H -1.6963 -0.5892 1.6160
H -1.7443 -1.2334 -0.0374